Interaction energies, computed (gas phase, molecules kept rigid in the shapes that they have in contact, zero with the same shapes far apart, from a machine-learned potential, ±0.4 kJ/mol)

N#C[C@@H]1C[C@@H]1O and O=c1cc[nH]c(=O)[nH]1, H···O

distance (Å)  interaction energy (kJ/mol)
1.37          -23.7
1.57          -52.3
1.77          -58.4
1.97          -55.0
2.17          -48.2
2.47          -37.2
2.77          -27.7
3.27          -16.7
3.77          -10.1
4.77          -3.8
5.77          -1.4
7.77          -0.1

CC#N and CP, C···P

distance (Å)  interaction energy (kJ/mol)
3.10          -8.6
3.30          -14.3
3.50          -15.6
3.70          -14.9
3.90          -13.3
4.20          -10.5
4.50          -8.1
5.00          -5.3
5.50          -3.5
6.50          -1.7
7.50          -0.9
9.50          -0.4

ClCCCl and CCl, Cl···Cl

distance (Å)  interaction energy (kJ/mol)
3.66          -8.6
3.86          -13.3
4.06          -14.5
4.26          -13.8
4.46          -12.2
4.76          -9.5
5.06          -7.0
5.56          -4.0
6.06          -2.2
7.06          -0.7
8.06          -0.2
10.06         0.0

C=C[C@@H]1CCN1 and CC(=O)O, N···H

distance (Å)  interaction energy (kJ/mol)
1.32          -16.6
1.52          -48.6
1.72          -55.5
1.92          -51.9
2.12          -44.6
2.42          -33.1
2.72          -23.6
3.22          -13.1
3.72          -7.3
4.72          -2.5
5.72          -0.9
7.72          -0.1

ClCCCCBr and ClC(Cl)Cl, Cl···Cl

distance (Å)  interaction energy (kJ/mol)
3.52          -11.9
3.72          -17.4
3.92          -18.8
4.12          -18.0
4.32          -16.1
4.62          -12.9
4.92          -9.9
5.42          -6.0
5.92          -3.6
6.92          -1.3
7.92          -0.5
9.92          -0.1

CC(C)N=O and OC=O, N···H

distance (Å)  interaction energy (kJ/mol)
1.50          -14.1
1.70          -35.0
1.90          -39.5
2.10          -37.1
2.30          -32.2
2.60          -24.4
2.90          -18.0
3.40          -10.8
3.90          -6.7
4.90          -3.1
5.90          -1.5
7.90          -0.6